# Enthalpies of homolysis of C=Cc1cccc(NCC(C)(C)C)c1 (calculated, isolated molecules, 298.15 K, ±2 kJ/mol)

bond,radicals formed,enthalpy of homolysis (kJ/mol)
C-C,[CH]=C + CC(C)(C)CNc1c[c]ccc1,484.0
C-H,C=Cc1[c]ccc(NCC(C)(C)C)c1 + [H],476.7
C-H,C=Cc1cc[c]c(NCC(C)(C)C)c1 + [H],472.1
C-H,C=Cc1c[c]cc(NCC(C)(C)C)c1 + [H],470.5
C-H,C=Cc1[c]c(NCC(C)(C)C)ccc1 + [H],467.0
C-H,[CH]=Cc1cccc(NCC(C)(C)C)c1 + [H],463.9
C-H,C=[C]c1cccc(NCC(C)(C)C)c1 + [H],432.2
C-H,[CH2]C(C)(C)CNc1cccc(C=C)c1 + [H],424.8
C-N,C=Cc1c[c]ccc1 + CC(C)(C)C[NH],416.4
C-H,C=Cc1cccc(N[CH]C(C)(C)C)c1 + [H],381.9
C-C,C=Cc1cccc(NC[C](C)C)c1 + [CH3],364.6
N-H,C=Cc1cccc([N]CC(C)(C)C)c1 + [H],364.1
C-C,[CH2]Nc1cccc(C=C)c1 + C[C](C)C,326.5
C-N,C=Cc1cccc([NH])c1 + [CH2]C(C)(C)C,308.1